Conformers (computed, isolated molecules, atoms numbered as in the SMILES, hydrogens last, machine-learned potential, ±0.4 kJ/mol):

CC(C)c1c(Cl)cc(NN)c([N+](=O)[O-])c1N(C)CCN

| conformer | shape | relative energy (kJ/mol) |
| --- | --- | --- |
| 1 | C1-C2-C4-C5 -66°; C7-C8-N9-N10 -13°; C8-N9-N10-H30 -99°; C8-C11-N12-O13 -51°; C11-C15-N16-C17 103°; hydrogen bond N9-H···O13 2.03 Å | 0.00 |
| 2 | C1-C2-C4-C5 -59°; C7-C8-N9-N10 13°; C8-N9-N10-H30 -142°; C8-C11-N12-O13 -124°; C11-C15-N16-C17 -102°; hydrogen bond N9-H···O14 2.06 Å | 3.96 |
| 3 | C1-C2-C4-C5 -64°; C7-C8-N9-N10 13°; C8-N9-N10-H30 -144°; C8-C11-N12-O13 -120°; C11-C15-N16-C17 -108°; hydrogen bond N9-H···O14 2.14 Å | 6.53 |
| 4 | C1-C2-C4-C5 -64°; C7-C8-N9-N10 14°; C8-N9-N10-H30 -145°; C8-C11-N12-O13 60°; C11-C15-N16-C17 -103°; hydrogen bond N9-H···O13 2.15 Å | 12.67 |
| 5 | C1-C2-C4-C5 65°; C7-C8-N9-N10 15°; C8-N9-N10-H30 -79°; C8-C11-N12-O13 62°; C11-C15-N16-C17 -103°; hydrogen bond N9-H···O13 2.20 Å | 13.99 |

CN(C)c1nccnc1C(N)=O

| conformer | shape | relative energy (kJ/mol) |
| --- | --- | --- |
| 1 | C1-N2-C4-N5 -8°; N8-C9-C10-N11 -26°; C9-C10-N11-H21 165° | 0.00 |
| 2 | C1-N2-C4-N5 121°; N8-C9-C10-N11 136°; C9-C10-N11-H21 174° | 21.75 |

C=CC/C=C/C=C/C=C/c1ccc(OC)cc1

| conformer | shape | relative energy (kJ/mol) |
| --- | --- | --- |
| 1 | C1-C2-C3-C4 119°; C2-C3-C4-C5 117°; C4-C5-C6-C7 179°; C6-C7-C8-C9 179°; C8-C9-C10-C11 -2° | 0.00 |
| 2 | C1-C2-C3-C4 9°; C2-C3-C4-C5 -116°; C4-C5-C6-C7 -180°; C6-C7-C8-C9 179°; C8-C9-C10-C11 -1° | 0.62 |
| 3 | C1-C2-C3-C4 117°; C2-C3-C4-C5 119°; C4-C5-C6-C7 -179°; C6-C7-C8-C9 -179°; C8-C9-C10-C11 -177° | 0.82 |
| 4 | C1-C2-C3-C4 118°; C2-C3-C4-C5 -12°; C4-C5-C6-C7 180°; C6-C7-C8-C9 180°; C8-C9-C10-C11 -1° | 1.03 |
| 5 | C1-C2-C3-C4 10°; C2-C3-C4-C5 -115°; C4-C5-C6-C7 180°; C6-C7-C8-C9 179°; C8-C9-C10-C11 171° | 1.51 |

C=CC/C=C/C=C\C=C/c1ccc(OC)cc1

| conformer | shape | relative energy (kJ/mol) |
| --- | --- | --- |
| 1 | C1-C2-C3-C4 119°; C2-C3-C4-C5 116°; C4-C5-C6-C7 178°; C6-C7-C8-C9 172°; C8-C9-C10-C11 145° | 0.00 |
| 2 | C1-C2-C3-C4 -10°; C2-C3-C4-C5 115°; C4-C5-C6-C7 179°; C6-C7-C8-C9 172°; C8-C9-C10-C11 -38° | 0.58 |
| 3 | C1-C2-C3-C4 -9°; C2-C3-C4-C5 117°; C4-C5-C6-C7 -179°; C6-C7-C8-C9 -172°; C8-C9-C10-C11 38° | 0.62 |
| 4 | C1-C2-C3-C4 -117°; C2-C3-C4-C5 12°; C4-C5-C6-C7 179°; C6-C7-C8-C9 172°; C8-C9-C10-C11 -37° | 0.62 |
| 5 | C1-C2-C3-C4 11°; C2-C3-C4-C5 -113°; C4-C5-C6-C7 -178°; C6-C7-C8-C9 -173°; C8-C9-C10-C11 37° | 0.84 |

C=CC/C=C/C=C\C=C\c1ccc(OC)cc1

| conformer | shape | relative energy (kJ/mol) |
| --- | --- | --- |
| 1 | C1-C2-C3-C4 -118°; C2-C3-C4-C5 -115°; C4-C5-C6-C7 -178°; C6-C7-C8-C9 179°; C8-C9-C10-C11 -5° | 0.00 |
| 2 | C1-C2-C3-C4 11°; C2-C3-C4-C5 -115°; C4-C5-C6-C7 -179°; C6-C7-C8-C9 180°; C8-C9-C10-C11 176° | 0.59 |
| 3 | C1-C2-C3-C4 -117°; C2-C3-C4-C5 -116°; C4-C5-C6-C7 -180°; C6-C7-C8-C9 179°; C8-C9-C10-C11 173° | 0.82 |
| 4 | C1-C2-C3-C4 -115°; C2-C3-C4-C5 14°; C4-C5-C6-C7 -179°; C6-C7-C8-C9 -179°; C8-C9-C10-C11 -174° | 1.18 |
| 5 | C1-C2-C3-C4 11°; C2-C3-C4-C5 -114°; C4-C5-C6-C7 -178°; C6-C7-C8-C9 179°; C8-C9-C10-C11 -6° | 1.47 |

C=Cc1ccc2cccc(C(C)C)c2c1

| conformer | shape | relative energy (kJ/mol) |
| --- | --- | --- |
| 1 | C1-C2-C3-C4 2°; C9-C10-C11-C12 22° | 0.00 |
| 2 | C1-C2-C3-C4 159°; C9-C10-C11-C12 -22° | 3.51 |
| 3 | C1-C2-C3-C4 2°; C9-C10-C11-C12 -115° | 8.13 |
| 4 | C1-C2-C3-C4 -160°; C9-C10-C11-C12 -115° | 11.33 |